Calculated deprotonation enthalpies of C#CCC1CCC=CC1N (isolated molecules, 298.15 K, ±0.02 eV)

{"ion_formed": "[C-]#CCC1CCC=CC1N", "atom": "C", "deprotonation_enthalpy_ev": 16.307}
{"ion_formed": "C#CCC1CCC=CC1[NH-]", "atom": "N", "deprotonation_enthalpy_ev": 16.745}